# Conformers, computed (isolated molecules, atoms numbered as in the SMILES, hydrogens last, machine-learned potential, ±0.1 kcal/mol)

## O=C(CF)OC[N+](=O)[O-]

conformer  shape                                                                    ΔE (kcal/mol)
1          O1-C2-C3-F4 -4°; O1-C2-O5-C6 -7°; C2-O5-C6-N7 -80°; O5-C6-N7-O8 -175°    0.00
2          O1-C2-C3-F4 -1°; O1-C2-O5-C6 0°; C2-O5-C6-N7 180°; O5-C6-N7-O8 89°       4.67
3          O1-C2-C3-F4 -165°; O1-C2-O5-C6 -172°; C2-O5-C6-N7 64°; O5-C6-N7-O8 172°  7.34

## CC(=O)Oc1cccc(CC(=O)O)c1

conformer  shape                                                                                               ΔE (kcal/mol)
1          C1-C2-O4-C5 -178°; C2-O4-C5-C6 -123°; C8-C9-C10-C11 -78°; C9-C10-C11-O12 95°; C10-C11-O13-H23 177°  0.00
2          C1-C2-O4-C5 179°; C2-O4-C5-C6 121°; C8-C9-C10-C11 90°; C9-C10-C11-O12 95°; C10-C11-O13-H23 177°     0.03
3          C1-C2-O4-C5 178°; C2-O4-C5-C6 111°; C8-C9-C10-C11 -86°; C9-C10-C11-O12 97°; C10-C11-O13-H23 176°    0.17
4          C1-C2-O4-C5 180°; C2-O4-C5-C6 57°; C8-C9-C10-C11 -68°; C9-C10-C11-O12 95°; C10-C11-O13-H23 176°     0.20
5          C1-C2-O4-C5 180°; C2-O4-C5-C6 88°; C8-C9-C10-C11 114°; C9-C10-C11-O12 11°; C10-C11-O13-H23 -178°    0.39

## C=CCC[C@@H](CN)CO

conformer  shape                                                                                                                       ΔE (kcal/mol)
1          C1-C2-C3-C4 -123°; C2-C3-C4-C5 56°; C3-C4-C5-C6 60°; C4-C5-C6-N7 -178°; C5-C6-N7-H20 -172°; hydrogen bond O9-H···N7 1.96 Å  0.00
2          C1-C2-C3-C4 2°; C2-C3-C4-C5 176°; C3-C4-C5-C6 59°; C4-C5-C6-N7 60°; C5-C6-N7-H20 -71°; hydrogen bond O9-H···N7 2.00 Å       0.59
3          C1-C2-C3-C4 1°; C2-C3-C4-C5 175°; C3-C4-C5-C6 67°; C4-C5-C6-N7 -178°; C5-C6-N7-H20 -172°; hydrogen bond O9-H···N7 1.96 Å    0.78
4          C1-C2-C3-C4 -77°; C2-C3-C4-C5 -74°; C3-C4-C5-C6 63°; C4-C5-C6-N7 59°; C5-C6-N7-H20 -78°; hydrogen bond O9-H···N7 2.00 Å     1.81
5          C1-C2-C3-C4 -2°; C2-C3-C4-C5 -177°; C3-C4-C5-C6 176°; C4-C5-C6-N7 78°; C5-C6-N7-H20 -63°; hydrogen bond O9-H···N7 2.22 Å    2.24

## COCC(=O)/C=C(\O)C=O

conformer  shape                                                                                                                      ΔE (kcal/mol)
1          C1-O2-C3-C4 -179°; O2-C3-C4-O5 -176°; C3-C4-C6-C7 179°; C6-C7-O8-H17 0°; C6-C7-C9-O10 1°; hydrogen bond O8-H···O5 1.68 Å   0.00
2          C1-O2-C3-C4 -77°; O2-C3-C4-O5 161°; C3-C4-C6-C7 -178°; C6-C7-O8-H17 0°; C6-C7-C9-O10 1°; hydrogen bond O8-H···O5 1.68 Å    0.14
3          C1-O2-C3-C4 -76°; O2-C3-C4-O5 2°; C3-C4-C6-C7 179°; C6-C7-O8-H17 0°; C6-C7-C9-O10 -1°; hydrogen bond O8-H···O5 1.70 Å      1.01
4          C1-O2-C3-C4 -76°; O2-C3-C4-O5 157°; C3-C4-C6-C7 -179°; C6-C7-O8-H17 1°; C6-C7-C9-O10 178°; hydrogen bond O8-H···O5 1.72 Å  1.12
5          C1-O2-C3-C4 -180°; O2-C3-C4-O5 0°; C3-C4-C6-C7 -180°; C6-C7-O8-H17 0°; C6-C7-C9-O10 0°; hydrogen bond O8-H···O5 1.70 Å     2.20